Distorted molecules, calculated positions (pm) and forces (nN, ±0.014). Atoms in the order of the SMILES, hydrogens last

CC(=O)NCOC(=O)OCc1ccccc1

Energy above the relaxed shape: 530 zJ

atom x y z Fx Fy Fz
C1 -217.4 -482.2 -114.1 5.553 2.071 -2.195
C2 -73.1 -415.1 -128.3 -1.169 -5.397 -3.908
O3 7.6 -452.3 -212.2 -0.590 -0.429 -1.000
N4 -37.0 -329.0 -39.5 0.757 8.286 8.268
C5 87.0 -246.3 -38.4 -5.478 -6.679 -16.067
O6 69.8 -125.9 -114.5 0.757 -0.617 0.033
C7 0.2 -32.5 -55.7 -4.800 -2.774 9.866
O8 -62.8 -44.4 56.9 3.778 -0.696 -5.953
O9 -0.5 74.8 -121.1 0.884 2.375 -4.703
C10 -72.0 184.5 -71.1 -6.572 -4.113 5.134
C11 8.5 255.8 24.9 2.938 4.272 -2.759
C12 7.3 244.0 161.1 -3.970 -3.301 3.970
C13 81.2 316.8 251.1 2.214 -0.276 0.678
C14 179.1 407.0 202.3 -6.310 -4.700 -0.367
C15 175.2 422.6 70.3 3.723 3.541 -10.778
C16 95.1 349.7 -32.9 1.326 0.025 14.336
H17 -258.1 -440.2 -29.1 -2.310 0.788 2.563
H18 -266.8 -457.0 -205.7 -0.942 -0.063 -0.450
H19 -196.6 -586.3 -106.7 -0.277 -1.171 0.141
H20 -103.4 -287.9 28.3 0.424 -1.176 -1.300
H21 152.2 -309.3 -105.4 -0.322 1.482 1.425
H22 123.6 -230.8 46.0 4.203 2.325 11.988
H23 -109.0 239.5 -150.5 0.055 1.901 -2.800
H24 -173.4 147.7 -16.8 3.702 0.672 -1.876
H25 -66.8 170.4 205.4 1.600 1.366 -1.101
H26 79.4 293.4 358.5 -0.584 0.273 -0.942
H27 232.3 460.6 267.6 3.608 3.201 3.171
H28 252.9 500.3 21.0 -2.918 -2.719 1.960
H29 102.9 368.1 -128.7 0.712 1.534 -7.332

Brc1ncccc1-c1ccncc1

Energy above the relaxed shape: 72 zJ

atom x y z Fx Fy Fz
Br1 81.4 80.5 -276.1 -0.153 -0.074 0.557
C2 46.9 155.2 -105.4 -0.483 0.821 2.233
N3 61.2 285.8 -95.8 0.144 -0.906 -0.989
C4 37.6 341.9 23.3 -0.289 0.000 1.110
C5 -0.7 269.2 134.9 0.193 1.451 -0.044
C6 -15.1 131.7 122.1 -1.598 3.118 7.674
C7 6.8 75.5 9.2 2.250 -6.591 -11.906
C8 -5.9 -76.1 -15.7 -0.106 1.747 1.422
C9 -127.8 -133.1 -50.7 0.036 0.154 -0.040
C10 -137.1 -271.4 -59.7 0.051 0.042 -0.120
N11 -35.2 -354.4 -36.7 0.032 -0.024 0.060
C12 81.6 -298.7 -3.6 0.016 0.033 -0.128
C13 101.3 -161.6 8.2 -0.015 0.132 -0.065
H14 50.2 449.2 28.2 -0.006 -0.007 0.012
H15 -18.9 318.8 229.1 0.029 0.020 -0.077
H16 -44.8 70.8 206.4 -0.032 0.119 0.198
H17 -214.0 -71.0 -70.8 -0.037 -0.010 0.045
H18 -231.1 -317.8 -86.6 -0.021 -0.015 -0.002
H19 163.5 -367.1 14.6 -0.020 0.011 -0.001
H20 198.3 -122.3 35.0 0.007 -0.021 0.060